Tautomers (computed, gas phase, 298.15 K, from a machine-learned potential, ±2 kJ/mol)

{"tautomer_a": "CC(=O)Oc1c[nH]c(C(C)(C)C)n1", "tautomer_b": "CC(=O)Oc1cnc(C(C)(C)C)[nH]1", "delta_h_a_to_b_kj_per_mol": 13.3, "delta_g_a_to_b_kj_per_mol": 12.4, "b_at_equilibrium": "<1"}
{"tautomer_a": "CC(=O)Oc1c[nH]c(C(C)(C)C)n1", "tautomer_b": "C=C(O)Oc1c[nH]c(C(C)(C)C)n1", "delta_h_a_to_b_kj_per_mol": 99.8, "delta_g_a_to_b_kj_per_mol": 103.3, "b_at_equilibrium": "<1"}
{"tautomer_a": "CC(=O)Oc1c[nH]c(C(C)(C)C)n1", "tautomer_b": "C=C(O)Oc1cnc(C(C)(C)C)[nH]1", "delta_h_a_to_b_kj_per_mol": 129.5, "delta_g_a_to_b_kj_per_mol": 131.0, "b_at_equilibrium": "<1"}
{"tautomer_a": "CC(=O)Oc1c[nH]c(C(C)=O)n1", "tautomer_b": "C=C(O)c1nc(OC(C)=O)c[nH]1", "delta_h_a_to_b_kj_per_mol": 51.0, "delta_g_a_to_b_kj_per_mol": 54.4, "b_at_equilibrium": "<1"}
{"tautomer_a": "CC(=O)Oc1c[nH]c(C(C)=O)n1", "tautomer_b": "C=C(O)OC1=NC(=C(C)O)N=C1", "delta_h_a_to_b_kj_per_mol": 152.0, "delta_g_a_to_b_kj_per_mol": 158.3, "b_at_equilibrium": "<1"}
{"tautomer_a": "CC(=O)Oc1c[nH]c(C(C)=O)n1", "tautomer_b": "C=C(O)Oc1cnc(C(=C)O)[nH]1", "delta_h_a_to_b_kj_per_mol": 174.4, "delta_g_a_to_b_kj_per_mol": 179.2, "b_at_equilibrium": "<1"}
{"tautomer_a": "CC(=O)Oc1c[nH]c(C(C)=O)n1", "tautomer_b": "C=C(O)Oc1c[nH]c(C(C)=O)n1", "delta_h_a_to_b_kj_per_mol": 107.3, "delta_g_a_to_b_kj_per_mol": 110.6, "b_at_equilibrium": "<1"}
{"tautomer_a": "CC(=O)Oc1c[nH]c(C(F)(F)F)n1", "tautomer_b": "CC(=O)Oc1cnc(C(F)(F)F)[nH]1", "delta_h_a_to_b_kj_per_mol": 11.4, "delta_g_a_to_b_kj_per_mol": 11.3, "b_at_equilibrium": 1}
{"tautomer_a": "CC(=O)Oc1c[nH]c(C(F)(F)F)n1", "tautomer_b": "C=C(O)Oc1cnc(C(F)(F)F)[nH]1", "delta_h_a_to_b_kj_per_mol": 130.2, "delta_g_a_to_b_kj_per_mol": 130.8, "b_at_equilibrium": "<1"}
{"tautomer_a": "CC(=O)Oc1c[nH]c(C(F)(F)F)n1", "tautomer_b": "C=C(O)Oc1c[nH]c(C(F)(F)F)n1", "delta_h_a_to_b_kj_per_mol": 105.9, "delta_g_a_to_b_kj_per_mol": 109.3, "b_at_equilibrium": "<1"}
{"tautomer_a": "CC(=O)Oc1c[nH]c(C)n1", "tautomer_b": "CC(=O)Oc1cnc(C)[nH]1", "delta_h_a_to_b_kj_per_mol": 11.8, "delta_g_a_to_b_kj_per_mol": 12.4, "b_at_equilibrium": "<1"}
{"tautomer_a": "CC(=O)Oc1c[nH]c(C)n1", "tautomer_b": "C=C1NC=C(OC(=C)O)N1", "delta_h_a_to_b_kj_per_mol": 233.4, "delta_g_a_to_b_kj_per_mol": 236.6, "b_at_equilibrium": "<1"}
{"tautomer_a": "CC(=O)Oc1c[nH]c(C)n1", "tautomer_b": "C=C(O)Oc1c[nH]c(C)n1", "delta_h_a_to_b_kj_per_mol": 100.4, "delta_g_a_to_b_kj_per_mol": 104.0, "b_at_equilibrium": "<1"}
{"tautomer_a": "CC(=O)Oc1c[nH]c(C)n1", "tautomer_b": "C=C1NC=C(OC(C)=O)N1", "delta_h_a_to_b_kj_per_mol": 124.9, "delta_g_a_to_b_kj_per_mol": 128.2, "b_at_equilibrium": "<1"}
{"tautomer_a": "CC(=O)Oc1c[nH]c(C2CC2)n1", "tautomer_b": "C=C(O)Oc1c[nH]c(C2CC2)n1", "delta_h_a_to_b_kj_per_mol": 100.5, "delta_g_a_to_b_kj_per_mol": 104.0, "b_at_equilibrium": "<1"}
{"tautomer_a": "CC(=O)Oc1c[nH]c(C2CC2)n1", "tautomer_b": "CC(=O)Oc1cnc(C2CC2)[nH]1", "delta_h_a_to_b_kj_per_mol": 13.6, "delta_g_a_to_b_kj_per_mol": 13.6, "b_at_equilibrium": "<1"}
{"tautomer_a": "CC(=O)Oc1c[nH]c(C2CC2)n1", "tautomer_b": "C=C(O)Oc1cnc(C2CC2)[nH]1", "delta_h_a_to_b_kj_per_mol": 121.5, "delta_g_a_to_b_kj_per_mol": 122.6, "b_at_equilibrium": "<1"}
{"tautomer_a": "CC(=O)Oc1c[nH]c(CN)n1", "tautomer_b": "C=C(O)Oc1c[nH]c(CN)n1", "delta_h_a_to_b_kj_per_mol": 99.4, "delta_g_a_to_b_kj_per_mol": 103.0, "b_at_equilibrium": "<1"}
{"tautomer_a": "CC(=O)Oc1c[nH]c(CN)n1", "tautomer_b": "CC(=O)Oc1cnc(CN)[nH]1", "delta_h_a_to_b_kj_per_mol": 15.2, "delta_g_a_to_b_kj_per_mol": 14.4, "b_at_equilibrium": "<1"}
{"tautomer_a": "CC(=O)Oc1c[nH]c(CN)n1", "tautomer_b": "C=C(O)Oc1cnc(CN)[nH]1", "delta_h_a_to_b_kj_per_mol": 125.5, "delta_g_a_to_b_kj_per_mol": 127.1, "b_at_equilibrium": "<1"}